# Enthalpies of homolysis (calculated, gas phase, 298.15 K, some bonds left out, ±2 kJ/mol)

## COC(=O)C(=O)C(=O)CF

bond: radicals formed; enthalpy of homolysis (kJ/mol)
- C-O: methoxy radical, C[O] + O=[C]C(=O)C(=O)CF; 371.9
- C-C: CO[C]=O + O=[C]C(=O)CF; 312.1
- C-C: COC(=O)[C]=O + O=[C]CF; 291.1
- C-C: COC(=O)C(=O)[C]=O + [CH2]F; 306.9
- C-F: [CH2]C(=O)C(=O)C(=O)OC + fluorine atom, [F]; 418.2
- C-H: [CH2]OC(=O)C(=O)C(=O)CF + hydrogen atom, [H]; 418.9
- C-H: COC(=O)C(=O)C(=O)[CH]F + hydrogen atom, [H]; 372.4

## (4-fluorophenyl)cyclobutane, Fc1ccc(C2CCC2)cc1

- C-F: fluorine atom, [F] + [c]1ccc(C2CCC2)cc1; 530.0
- C-C: Fc1cc[c]cc1 + [CH]1CCC1; 437.2
- C-H: Fc1[c]cc(C2CCC2)cc1 + hydrogen atom, [H]; 480.6
- C-H: Fc1c[c]c(C2CCC2)cc1 + hydrogen atom, [H]; 469.9
- C-H: Fc1ccc([C]2CCC2)cc1 + hydrogen atom, [H]; 361.2
- C-H: Fc1ccc(C2[CH]CC2)cc1 + hydrogen atom, [H]; 419.3
- C-H: Fc1ccc(C2C[CH]C2)cc1 + hydrogen atom, [H]; 419.3

## CC(=O)OCOC(=O)CCc1ccccc1

- C-C: methyl radical, [CH3] + O=[C]OCOC(=O)CCc1ccccc1; 402.2
- C-O: acetyl radical, C[C]=O + [O]COC(=O)CCc1ccccc1; 408.4
- C-O: CC([O])=O + [CH2]OC(=O)CCc1ccccc1; 380.6
- C-O: [CH2]OC(C)=O + [O]C(=O)CCc1ccccc1; 382.9
- C-O: CC(=O)OC[O] + O=[C]CCc1ccccc1; 409.5
- C-C: CC(=O)OCO[C]=O + [CH2]Cc1ccccc1; 401.7
- C-C: [CH2]C(=O)OCOC(C)=O + benzyl radical, [CH2]c1ccccc1; 316.3
- C-C: [CH2]CC(=O)OCOC(C)=O + phenyl radical, [c]1ccccc1; 436.3
- C-H: [CH2]C(=O)OCOC(=O)CCc1ccccc1 + hydrogen atom, [H]; 413.4
- C-H: CC(=O)O[CH]OC(=O)CCc1ccccc1 + hydrogen atom, [H]; 426.9
- C-H: CC(=O)OCOC(=O)[CH]Cc1ccccc1 + hydrogen atom, [H]; 398.1
- C-H: CC(=O)OCOC(=O)C[CH]c1ccccc1 + hydrogen atom, [H]; 370.3
- C-H: CC(=O)OCOC(=O)CCc1[c]cccc1 + hydrogen atom, [H]; 469.3
- C-H: CC(=O)OCOC(=O)CCc1c[c]ccc1 + hydrogen atom, [H]; 470.8
- C-H: CC(=O)OCOC(=O)CCc1cc[c]cc1 + hydrogen atom, [H]; 471.9

## CC(F)CCC(=O)O

- C-C: methyl radical, [CH3] + O=C(O)CC[CH]F; 389.5
- C-F: C[CH]CCC(=O)O + fluorine atom, [F]; 485.4
- C-C: C[CH]F + [CH2]CC(=O)O; 385.5
- C-C: [CH2]C(C)F + [CH2]C(=O)O; 369.0
- C-C: [CH2]CC(C)F + O=[C]O; 392.9
- C-O: CC(F)CC[C]=O + hydroxyl radical, [OH]; 459.6
- C-H: [CH2]C(F)CCC(=O)O + hydrogen atom, [H]; 432.4
- C-H: C[C](F)CCC(=O)O + hydrogen atom, [H]; 414.0
- C-H: CC(F)[CH]CC(=O)O + hydrogen atom, [H]; 423.3
- C-H: CC(F)C[CH]C(=O)O + hydrogen atom, [H]; 397.5
- O-H: CC(F)CCC([O])=O + hydrogen atom, [H]; 461.1